Computed geometry and vibrations (gas phase, Å, at the energy minimum)

CO[C@@H]1[C@@H]([C@H](Cl)[C@H](OC(=O)OCCB(O)O)SC)[C@@]1(F)Cl, C10H16BCl2FO6S:

Frequencies (harmonic, cm-1): 10, 26, 30, 39, 54, 60, 73, 78, 87, 95, 111, 128, 136, 151, 166, 170, 176, 195, 223, 229, 253, 288, 290, 299, 323, 350, 383, 403, 428, 432, 455, 468, 480, 548, 578, 586, 613, 665, 707, 718, 725, 764, 790, 800, 819, 850, 932, 945, 953, 975, 978, 988, 994, 1015, 1018, 1031, 1044, 1057, 1070, 1108, 1132, 1147, 1161, 1187, 1191, 1210, 1226, 1242, 1258, 1261, 1287, 1293, 1320, 1336, 1344, 1359, 1394, 1396, 1418, 1429, 1468, 1474, 1482, 1496, 1500, 1502, 1505, 1513, 1815, 3019, 3046, 3063, 3086, 3091, 3098, 3113, 3123, 3126, 3137, 3150, 3152, 3159, 3160, 3842, 3862
Zero-point energy: 723.3 kJ/mol
Entropy at 298.15 K (vibrations below 60 cm^-1 counted as 60): 695.4 J/(mol K)
Rotational constants (GHz): 0.266, 0.213, 0.153

37
CO[C@@H]1[C@@H]([C@H](Cl)[C@H](OC(=O)OCCB(O)O)SC)[C@@]1(F)Cl
H -1.468 1.715 0.234
H 2.076 1.917 2.868
H 3.561 -1.558 1.116
C -4.016 -0.941 0.678
H -2.211 -0.858 -1.239
H 0.050 0.614 -5.105
C -0.259 -0.061 -1.575
O -1.008 -0.132 1.044
C 2.359 0.894 3.104
O 2.464 0.681 0.591
H 2.641 0.115 -0.164
O -0.492 1.688 2.294
C 1.184 0.165 3.744
H -4.911 -1.061 1.283
C 0.418 -1.396 -1.592
B 2.789 0.124 1.796
O 3.412 -1.083 1.935
Cl -0.413 -2.848 -1.126
O 1.188 -0.252 -3.600
C 0.819 0.880 -4.377
H -3.242 -1.604 1.060
Cl -2.521 1.180 -2.342
C -1.839 0.690 0.222
H -0.700 -1.160 -3.470
H 3.174 0.920 3.828
H 0.442 1.682 -3.740
H 1.715 1.207 -4.893
H 0.600 0.808 4.398
S -3.514 0.781 0.862
C -0.404 0.515 2.061
C 0.117 -0.741 -2.889
H -4.256 -1.185 -0.354
F 1.717 -1.437 -1.202
O 0.302 -0.384 2.731
C -1.699 0.099 -1.179
H 0.409 0.745 -1.290
H 1.513 -0.716 4.285

CO[C@@H]1[C@@H](C(N)=O)[C@@H]1[C@@H](C)c1cnc2ccc(C(C)=O)cc2n1, C17H19N3O3:

Frequencies (harmonic, cm-1): 11, 15, 30, 43, 48, 84, 95, 105, 114, 127, 152, 167, 186, 193, 217, 228, 234, 237, 249, 257, 297, 319, 350, 370, 377, 425, 454, 477, 495, 503, 536, 558, 566, 573, 620, 626, 630, 657, 683, 707, 750, 753, 792, 804, 835, 856, 910, 921, 934, 941, 949, 976, 983, 988, 990, 1009, 1037, 1046, 1067, 1076, 1088, 1103, 1112, 1129, 1144, 1150, 1164, 1186, 1199, 1218, 1229, 1238, 1259, 1268, 1284, 1295, 1305, 1353, 1375, 1391, 1393, 1407, 1408, 1419, 1451, 1470, 1472, 1478, 1488, 1497, 1499, 1503, 1511, 1517, 1540, 1601, 1616, 1628, 1658, 1752, 1758, 3012, 3037, 3045, 3060, 3075, 3116, 3116, 3127, 3137, 3145, 3158, 3164, 3167, 3177, 3198, 3211, 3214, 3607, 3746
Zero-point energy: 889.4 kJ/mol
Entropy at 298.15 K (vibrations below 60 cm^-1 counted as 60): 652.0 J/(mol K)
Rotational constants (GHz): 0.481, 0.121, 0.110

42
CO[C@@H]1[C@@H](C(N)=O)[C@@H]1[C@@H](C)c1cnc2ccc(C(C)=O)cc2n1
H -4.442 -5.289 -0.353
H -0.301 -3.511 -0.019
O 0.202 -2.911 -1.969
H 0.004 1.824 2.527
H -3.074 0.509 -0.415
H 3.413 3.129 -0.842
C 1.854 3.420 3.576
H 1.928 -3.398 -0.930
H 2.124 -2.540 -2.475
C 1.623 2.006 -0.477
O 0.981 3.130 4.366
N -0.381 0.797 0.150
C -1.540 -0.562 -1.487
H 1.576 -1.659 -1.031
H 0.489 0.392 -3.059
H 3.581 3.956 1.483
N -3.940 -4.614 -0.901
H -3.688 -0.524 -1.715
C 2.683 2.857 -0.094
H -4.007 -4.657 -1.899
C 1.528 -2.608 -1.570
O -2.706 -4.030 0.901
C 0.650 1.628 0.478
H -2.904 1.015 -2.100
C -2.116 -3.067 -1.184
N 1.559 1.560 -1.764
C 3.030 4.266 3.994
C 0.558 0.767 -2.044
H -1.794 -1.610 0.444
H -2.368 -3.033 -2.236
C -2.924 -3.941 -0.293
H 3.066 5.187 3.411
C 1.789 2.939 2.158
C 0.749 2.112 1.799
H -1.344 -0.886 -2.511
C -0.424 0.370 -1.088
C -1.552 -1.783 -0.597
C 2.764 3.309 1.198
C -2.887 0.157 -1.429
C -0.654 -2.941 -0.872
H 2.931 4.504 5.047
H 3.965 3.732 3.823

CO[C@@H]1[C@H](C(N)=O)[C@@H]1[C@@H](C)c1cnc2ccc(C(C)=O)cc2n1, C17H19N3O3:

Frequencies (harmonic, cm-1): 12, 16, 36, 47, 53, 85, 97, 102, 115, 131, 156, 169, 175, 189, 210, 235, 247, 260, 310, 322, 341, 347, 354, 379, 386, 428, 440, 487, 493, 518, 528, 559, 598, 618, 627, 648, 655, 661, 686, 709, 754, 773, 791, 810, 812, 822, 854, 864, 916, 947, 952, 966, 975, 996, 1008, 1012, 1049, 1062, 1069, 1084, 1093, 1109, 1117, 1140, 1143, 1151, 1159, 1188, 1196, 1222, 1238, 1257, 1271, 1283, 1302, 1307, 1339, 1357, 1372, 1398, 1404, 1411, 1412, 1418, 1451, 1464, 1470, 1479, 1488, 1488, 1497, 1505, 1511, 1517, 1535, 1603, 1616, 1627, 1662, 1746, 1748, 3019, 3035, 3048, 3078, 3086, 3116, 3120, 3122, 3127, 3150, 3156, 3168, 3174, 3193, 3201, 3205, 3218, 3569, 3719
Zero-point energy: 892.1 kJ/mol
Entropy at 298.15 K (vibrations below 60 cm^-1 counted as 60): 644.3 J/(mol K)
Rotational constants (GHz): 0.594, 0.118, 0.114

42
CO[C@@H]1[C@H](C(N)=O)[C@@H]1[C@@H](C)c1cnc2ccc(C(C)=O)cc2n1
H 1.482 5.455 1.531
C 0.520 1.678 2.519
H -2.550 2.427 1.791
H 0.296 -3.121 -0.452
H -0.377 -6.723 -0.805
O 3.429 3.990 1.965
H -3.150 -3.615 -2.964
H 0.331 0.989 3.336
H -1.644 0.983 1.282
C -1.367 -5.018 -1.586
H 0.808 2.670 -0.021
H -0.337 -5.312 0.274
O -0.574 2.495 2.225
C -1.419 -3.527 -1.694
H 3.256 2.321 -0.294
C 0.219 0.758 -0.692
C 1.438 1.230 1.421
C -0.503 -2.721 -1.059
C -0.815 1.319 -1.497
H 2.956 0.646 -0.788
C -1.610 -0.748 -1.974
H 0.290 4.234 1.912
C 1.215 1.659 -0.010
H 2.604 1.899 3.181
C -2.546 -1.592 -2.618
C 2.542 1.654 -0.775
C -0.272 -5.645 -0.761
N 0.333 -0.541 -0.543
H -2.022 1.235 3.000
C 2.259 3.658 2.033
O -2.196 -5.701 -2.154
H -0.880 2.397 -1.601
N -1.715 0.603 -2.123
H 1.865 0.242 1.523
C -0.583 -1.316 -1.187
C 1.900 2.261 2.447
C -1.761 1.734 2.065
H -3.321 -1.131 -3.213
C -2.450 -2.950 -2.481
H 2.399 1.977 -1.806
H 0.707 -5.354 -1.140
N 1.241 4.502 1.731

CO[C@@H]1[C@H](C(N)=O)[C@@H]1[C@H](C)c1cnc2ccc(C(C)=O)cc2n1, C17H19N3O3:

Frequencies (harmonic, cm-1): 12, 25, 40, 44, 57, 84, 102, 108, 127, 136, 157, 166, 170, 195, 218, 224, 238, 245, 275, 305, 318, 332, 359, 380, 418, 424, 444, 471, 493, 510, 526, 543, 576, 594, 614, 625, 648, 687, 697, 716, 767, 780, 793, 797, 812, 813, 864, 870, 915, 951, 955, 966, 977, 999, 1001, 1007, 1030, 1048, 1075, 1082, 1087, 1100, 1110, 1135, 1142, 1145, 1171, 1185, 1202, 1228, 1240, 1258, 1280, 1282, 1286, 1303, 1309, 1359, 1384, 1397, 1400, 1405, 1408, 1441, 1456, 1470, 1473, 1479, 1488, 1492, 1502, 1503, 1508, 1510, 1535, 1603, 1617, 1628, 1662, 1744, 1750, 3010, 3038, 3048, 3081, 3104, 3113, 3120, 3122, 3132, 3153, 3158, 3167, 3169, 3184, 3200, 3204, 3217, 3600, 3737
Zero-point energy: 891.4 kJ/mol
Entropy at 298.15 K (vibrations below 60 cm^-1 counted as 60): 645.2 J/(mol K)
Rotational constants (GHz): 0.576, 0.123, 0.117

42
CO[C@@H]1[C@H](C(N)=O)[C@@H]1[C@H](C)c1cnc2ccc(C(C)=O)cc2n1
H 4.596 -0.548 1.219
C 0.662 -2.500 5.268
N 2.712 -0.289 -0.553
C -1.676 1.976 -1.160
H -0.508 -0.040 -2.718
H 0.757 -2.823 6.299
H -3.755 1.482 -1.748
O -2.532 1.187 -3.404
H -0.435 3.977 -0.190
C 3.624 -0.827 1.598
C -1.874 0.462 -1.169
H 1.765 0.149 -2.319
H 0.070 -1.805 2.827
C 0.340 -0.579 -0.854
C -2.826 2.392 -4.086
C 1.068 -1.538 2.510
H -2.173 3.199 -3.749
H -0.763 -2.515 -2.482
H -2.332 0.074 -0.269
O 0.152 2.184 -2.703
N -0.069 3.746 -1.093
H -3.870 2.680 -3.934
O 2.997 -2.133 5.488
N 0.137 -1.005 0.371
C -2.726 1.297 -2.045
C 1.231 -1.087 1.180
H -2.328 -1.725 -2.706
H 0.822 4.128 -1.356
H -0.034 -1.663 5.208
H 4.273 -1.344 3.571
C 2.517 -0.730 0.721
C -1.481 -1.832 -2.030
H -2.652 2.205 -5.141
C 1.644 -0.219 -1.308
H -2.083 2.487 -0.298
C 2.154 -1.624 3.350
C -0.846 -0.466 -1.777
H 0.256 -3.310 4.663
C 2.023 -2.090 4.764
H -1.826 -2.270 -1.094
C -0.456 2.603 -1.734
C 3.444 -1.263 2.882